**Enthalpies of isomers, computed (gas phase, 298.15 K)**

C16H17NOS (±0.3 kcal/mol)

isomer,ΔH relative to the lowest isomer listed (kcal/mol)
c1cc2cc(C[C@H]3C[C@H]4COC[C@H]4S3)ccc2cn1,0.6
c1cc2cc(C[C@H]3C[C@@H]4COC[C@H]4S3)ccc2cn1,10.2
c1cc2cc(C[C@H]3C[C@H]4COC[C@@H]4S3)ccc2cn1,9.9
c1cc2cc(C[C@H]3C[C@@H]4COC[C@@H]4S3)ccc2cn1,0.0

C13H25NO2 (±0.7 kcal/mol)

isomer,ΔH relative to the lowest isomer listed (kcal/mol)
CC(C)[C@H]1C[C@@H](N(C)C2CCCC2)OCO1,34.6
CN(C)[C@H]1OCC[C@@H]2CCCCCO[C@@]21C,47.4
CO[C@H]1C[C@H](C(C)(C)C)[C@H](C)[C@@H](C(N)=O)C1,7.0
CC(C)(CCCO)[C@H]1CCC[C@@H](C(N)=O)C1,0.0

C5H14N2O (±0.4 kcal/mol)

isomer,ΔH relative to the lowest isomer listed (kcal/mol)
COCC[C@H](N)CN,0.0
C[N+](C)([O-])CCCN,41.7

C5H7BrO3 (±0.19 kcal/mol)

isomer,ΔH relative to the lowest isomer listed (kcal/mol)
O=C1O[C@H](CO)C[C@H]1Br,0.0
O=C1O[C@H](CO)C[C@@H]1Br,1.5

C13H15N3O2S (±0.3 kcal/mol)

isomer,ΔH relative to the lowest isomer listed (kcal/mol)
CC(=O)NC(=O)c1ccc2c(c1)[C@H](NC[C@@H]1CS1)N2,0.0
CC(=O)NC(=O)c1ccc2c(c1)[C@H](NC[C@H]1CS1)N2,0.9

C8H8F2O2 (±0.5 kcal/mol)

isomer,ΔH relative to the lowest isomer listed (kcal/mol)
OCOc1ccccc1C(F)F,0.0
C=C/C=C(/C(C)=O)C(=O)C(F)F,23.7